## Molecules in contact (calculated, gas phase, best geometry found, against the relaxed molecules far apart, ±0.4 kJ/mol)

pair,binding energy (kJ/mol)
CONC(N)=S with COC=O,33.8